Interaction energies, computed (gas phase, molecules kept rigid in the shapes that they have in contact, zero with the same shapes far apart, machine-learned potential, ±0.1 kcal/mol)

C#CC/C=C/Cl and CBr (bromomethane), C···Br:

distance (Å): interaction energy (kcal/mol)
3.26: -2.1
3.46: -3.6
3.66: -3.9
3.86: -3.7
4.06: -3.3
4.36: -2.6
4.66: -2.0
5.16: -1.2
5.66: -0.8
6.66: -0.3
7.66: -0.2
9.66: -0.1

CC/C=[N+](/C)[O-] and CCO (ethanol), O···H:

1.42: -3.1
1.62: -8.4
1.82: -9.5
2.02: -8.9
2.22: -7.8
2.52: -5.9
2.82: -4.4
3.32: -2.7
3.82: -1.7
4.82: -0.8
5.82: -0.4
7.82: -0.2

C[O-] (methoxide) and CN (methylamine), O···H:

1.30: -8.0
1.50: -15.6
1.70: -17.3
1.90: -16.4
2.10: -14.6
2.40: -11.7
2.70: -9.2
3.20: -6.2
3.70: -4.4
4.70: -2.5
5.70: -1.6
7.70: -0.8

Br (hydrogen bromide) and O=C=O (carbon dioxide), Br···O:

3.28: -0.4
3.48: -1.4
3.68: -1.6
3.88: -1.5
4.08: -1.3
4.38: -0.9
4.68: -0.7
5.18: -0.4
5.68: -0.2
6.68: -0.1
7.68: 0.0
9.68: 0.0

[Br-] (bromide) and C1CCCCC1 (cyclohexane), Br···H:

2.44: -5.4
2.64: -6.8
2.84: -7.1
3.04: -6.9
3.24: -6.4
3.54: -5.5
3.84: -4.5
4.34: -3.2
4.84: -2.3
5.84: -1.1
6.84: -0.6
8.84: -0.2

C=C(C)CP and CC(N)=O (acetamide), C···H:

2.08: -3.5
2.28: -5.7
2.48: -6.2
2.68: -5.9
2.88: -5.2
3.18: -4.0
3.48: -3.0
3.98: -1.8
4.48: -1.1
5.48: -0.5
6.48: -0.2
8.48: -0.1